**Proton affinities (calculated, gas phase, 298.15 K, ±0.5 kcal/mol)**

CCc1cccc(OCBr)c1:

ion formed: atom, proton affinity (kcal/mol)
- CCc1cccc([OH+]CBr)c1: O, 182.2

CS(=O)(=O)C(N)C(=O)OCO:

- CS(=O)(=O)C([NH3+])C(=O)OCO: N, 208.7
- CS(=O)(=O)C(N)C(=[OH+])OCO: O, 198.6
- CS(=O)(=[OH+])C(N)C(=O)OCO: O, 197.2

CC(C=O)CC(=O)O:

- CC(C=O)CC(O)=[OH+]: O, 204.9

CC(=O)CC(=O)c1cccc(N)c1:

- CC(=O)CC(=[OH+])c1cccc(N)c1: O, 218.0

CN(CC(C)(C)C)C(=O)CBr:

- CN(CC(C)(C)C)C(=[OH+])CBr: O, 217.4

C#CC1OCOO1:

- C#CC1OOC[OH+]1: O, 178.6
- C#CC1OC[OH+]O1: O, 172.1